## Bond dissociation enthalpies (calculated, gas phase, 298.15 K, some bonds left out, ±0.5 kcal/mol)

### CCC=CC(=O)CS

bond: radicals formed; bond dissociation enthalpy (kcal/mol)
- C-C: [CH3] + [CH2]C=CC(=O)CS; 72.7
- C-C: [CH2]C + [CH]=CC(=O)CS; 101.4
- C-C: [CH]=CCC + O=[C]CS; 97.7
- C-C: CCC=C[C]=O + [CH2]S; 76.3
- C-S: [CH2]C(=O)C=CCC + [SH]; 68.3
- C-H: [CH2]CC=CC(=O)CS + [H]; 102.4
- C-H: CC[C]=CC(=O)CS + [H]; 108.1
- C-H: CCC=[C]C(=O)CS + [H]; 109.6
- C-H: CCC=CC(=O)[CH]S + [H]; 80.8
- S-H: CCC=CC(=O)C[S] + [H]; 87.5

### CN(C)c1cccc(OCC(C)(C)C)c1

- C-N: [CH3] + C[N]c1cccc(OCC(C)(C)C)c1; 69.3
- C-N: C[N]C + CC(C)(C)COc1c[c]ccc1; 94.4
- C-O: CN(C)c1c[c]ccc1 + CC(C)(C)C[O]; 101.4
- C-O: CN(C)c1cccc([O])c1 + [CH2]C(C)(C)C; 67.9
- C-C: [CH2]Oc1cccc(N(C)C)c1 + C[C](C)C; 86.1
- C-C: C[C](C)COc1cccc(N(C)C)c1 + [CH3]; 88.6
- C-H: [CH2]N(C)c1cccc(OCC(C)(C)C)c1 + [H]; 90.0
- C-H: CN(C)c1[c]ccc(OCC(C)(C)C)c1 + [H]; 112.1
- C-H: CN(C)c1c[c]cc(OCC(C)(C)C)c1 + [H]; 112.0
- C-H: CN(C)c1cc[c]c(OCC(C)(C)C)c1 + [H]; 113.7
- C-H: CN(C)c1cccc(O[CH]C(C)(C)C)c1 + [H]; 96.9
- C-H: [CH2]C(C)(C)COc1cccc(N(C)C)c1 + [H]; 102.4
- C-H: CN(C)c1[c]c(OCC(C)(C)C)ccc1 + [H]; 111.4

### CN(C)c1ccnc(S(C)(=O)=O)n1

- C-N: [CH3] + C[N]c1ccnc(S(C)(=O)=O)n1; 81.6
- C-N: C[N]C + CS(=O)(=O)c1n[c]ccn1; 103.2
- C-S: CN(C)c1ccn[c]n1 + C[S](=O)=O; 75.3
- C-S: CN(C)c1ccnc([S](=O)=O)n1 + [CH3]; 74.0
- C-H: [CH2]N(C)c1ccnc(S(C)(=O)=O)n1 + [H]; 91.6
- C-H: CN(C)c1[c]cnc(S(C)(=O)=O)n1 + [H]; 112.9
- C-H: CN(C)c1c[c]nc(S(C)(=O)=O)n1 + [H]; 108.4
- C-H: [CH2]S(=O)(=O)c1nccc(N(C)C)n1 + [H]; 104.9

### CC(=O)N(C)Cc1ccco1

- C-C: [CH3] + CN([C]=O)Cc1ccco1; 86.5
- C-N: C[C]=O + C[N]Cc1ccco1; 91.7
- C-N: CC(=O)[N]Cc1ccco1 + [CH3]; 90.4
- C-N: C[N]C(C)=O + [CH2]c1ccco1; 73.9
- C-C: [CH2]N(C)C(C)=O + [c]1ccco1; 103.3
- C-H: [CH2]C(=O)N(C)Cc1ccco1 + [H]; 98.9
- C-H: [CH2]N(Cc1ccco1)C(C)=O + [H]; 92.3
- C-H: CC(=O)N(C)[CH]c1ccco1 + [H]; 82.7
- C-H: CC(=O)N(C)Cc1[c]cco1 + [H]; 120.5
- C-H: CC(=O)N(C)Cc1c[c]co1 + [H]; 119.7
- C-H: CC(=O)N(C)Cc1cc[c]o1 + [H]; 119.6

### FC(F)C1CCC2NCCCC21

- C-F: [F] + F[CH]C1CCC2NCCCC12; 121.9
- C-C: F[CH]F + [CH]1CCC2NCCCC12; 93.0
- C-H: F[C](F)C1CCC2NCCCC21 + [H]; 101.3
- C-H: FC(F)[C]1CCC2NCCCC12 + [H]; 96.6
- C-H: FC(F)C1[CH]CC2NCCCC21 + [H]; 97.0
- C-H: FC(F)C1C[CH]C2NCCCC21 + [H]; 98.7
- C-H: FC(F)C1CC[C]2NCCCC21 + [H]; 89.9
- N-H: FC(F)C1CCC2[N]CCCC21 + [H]; 94.9
- C-H: FC(F)C1CCC2N[CH]CCC21 + [H]; 93.9
- C-H: FC(F)C1CCC2NC[CH]CC21 + [H]; 99.9
- C-H: FC(F)C1CCC2NCC[CH]C21 + [H]; 98.7
- C-H: FC(F)C1CCC2NCCC[C]21 + [H]; 96.7